A relaxed molecule: calculated positions (bohr); atoms in no particular order

Positions:
C1 0.715 -0.602 -3.497
C2 0.921 -0.387 1.319
H3 -7.383 3.784 -8.703
H4 4.595 0.584 -0.100
H5 -7.461 0.459 -5.326
H6 -0.321 -1.729 7.471
C7 -3.390 0.387 -4.656
C8 -0.312 -0.199 -1.152
C9 -5.661 0.919 -6.188
H10 -0.624 -0.550 -7.474
C11 3.515 0.042 1.548
H12 6.725 0.155 4.003
C13 4.713 -0.186 3.874
C14 4.649 -1.057 8.564
C15 -1.039 -0.270 -5.498
H16 -3.909 3.930 -8.443
C17 0.769 -1.225 5.815
H18 -2.443 -1.388 3.365
C19 3.366 -0.822 6.045
H20 6.686 -0.839 8.382
H21 4.279 -2.898 9.411
S22 -3.465 0.603 -1.414
H23 3.970 0.377 9.879
C24 -5.635 2.870 -8.159
C25 -0.436 -1.019 3.497
H26 2.652 -1.184 -3.765
O27 -5.476 0.250 -8.792

Bonds of each atom but hydrogen, with their lengths:
C1: C8 2.592, C15 2.682, H26 2.040
C2: C8 2.768, C11 2.639, C25 2.643
C7: C9 2.791, C15 2.582, S22 3.250
C8: C1 2.592, C2 2.768, S22 3.264
C9: H5 2.048, C7 2.791, C24 2.773, O27 2.695
C11: C2 2.639, H4 2.044, C13 2.626
C13: C11 2.626, H12 2.045, C19 2.633
C14: C19 2.837, H20 2.057, H21 2.060, H23 2.061
C15: C1 2.682, C7 2.582, H10 2.038
C17: H6 2.046, C19 2.638, C25 2.621
C19: C13 2.633, C14 2.837, C17 2.638
S22: C7 3.250, C8 3.264
C24: H3 2.046, C9 2.773, H16 2.045, O27 2.700
C25: C2 2.643, C17 2.621, H18 2.045
O27: C9 2.695, C24 2.700

Aromatic bonds: C1:C8, C1:C15, C2:C11, C2:C25, C7:C15, C7:S22, C8:S22, C11:C13, C13:C19, C17:C19, C17:C25

SMILES: Cc1ccc(-c2ccc([C@H]3CO3)s2)cc1

Atoms in the order of the SMILES: C14, C19, C17, C25, C2, C8, C1, C15, C7, C9, C24, O27, S22, C11, C13